## Conformers, computed (gas phase, atoms numbered as in the SMILES, hydrogens last, ±0.4 kJ/mol)

### CN[C@H]1CCNc2ncncc2[C@H]1B(O)O

conformer: shape | energy above the lowest (kJ/mol)
- 1: C1-N2-C3-C4 64°; C12-C13-B14-O15 165°; C13-B14-O15-H30 -2°; C13-B14-O16-H31 -177°; hydrogen bond O15-H···N2 1.91 Å | 0.00
- 2: C1-N2-C3-C4 61°; C12-C13-B14-O15 -13°; C13-B14-O15-H30 1°; C13-B14-O16-H31 -1°; hydrogen bond O16-H···N2 1.97 Å | 4.62
- 3: C1-N2-C3-C4 77°; C12-C13-B14-O15 39°; C13-B14-O15-H30 6°; C13-B14-O16-H31 1° | 17.32
- 4: C1-N2-C3-C4 59°; C12-C13-B14-O15 147°; C13-B14-O15-H30 175°; C13-B14-O16-H31 6°; hydrogen bond N2-H···O15 2.27 Å | 23.55
- 5: C1-N2-C3-C4 170°; C12-C13-B14-O15 155°; C13-B14-O15-H30 174°; C13-B14-O16-H31 -173° | 46.33

### CN[C@H]1CCO[C@H](O)CC1

- 1: C1-N2-C3-C4 158°; O6-C7-O8-H21 58° | 0.00
- 2: C1-N2-C3-C4 75°; O6-C7-O8-H21 42° | 9.36
- 3: C1-N2-C3-C4 155°; O6-C7-O8-H21 51° | 12.07
- 4: C1-N2-C3-C4 171°; O6-C7-O8-H21 62° | 14.19
- 5: C1-N2-C3-C4 68°; O6-C7-O8-H21 -62° | 14.28

### CN[C@H]1CCOCC[C@H]1C(=O)Oc1cnn(CN)c1N

- 1: C1-N2-C3-C4 64°; C8-C9-C10-O11 -171°; C9-C10-O12-C13 164°; C10-O12-C13-C14 119°; N15-N16-C17-N18 95°; hydrogen bond N20-H···N2 2.23 Å | 0.00
- 2: C1-N2-C3-C4 80°; C8-C9-C10-O11 42°; C9-C10-O12-C13 -165°; C10-O12-C13-C14 -100°; N15-N16-C17-N18 -76°; hydrogen bond N20-H···N2 2.18 Å | 7.34
- 3: C1-N2-C3-C4 79°; C8-C9-C10-O11 -137°; C9-C10-O12-C13 174°; C10-O12-C13-C14 -137°; N15-N16-C17-N18 -87°; hydrogen bond N20-H···O11 2.05 Å | 13.27
- 4: C1-N2-C3-C4 69°; C8-C9-C10-O11 -173°; C9-C10-O12-C13 178°; C10-O12-C13-C14 2°; N15-N16-C17-N18 77° | 18.84
- 5: C1-N2-C3-C4 74°; C8-C9-C10-O11 -147°; C9-C10-O12-C13 175°; C10-O12-C13-C14 9°; N15-N16-C17-N18 -90° | 20.66

### CN[C@H]1CCOCC[C@@H]1C(=O)Oc1cnn(CN)c1N

- 1: C1-N2-C3-C4 61°; C8-C9-C10-O11 -39°; C9-C10-O12-C13 171°; C10-O12-C13-C14 119°; N15-N16-C17-N18 -117°; hydrogen bond N20-H···N2 2.20 Å | 0.00
- 2: C1-N2-C3-C4 75°; C8-C9-C10-O11 25°; C9-C10-O12-C13 178°; C10-O12-C13-C14 -141°; N15-N16-C17-N18 -92°; hydrogen bond N20-H···O11 2.01 Å | 12.23
- 3: C1-N2-C3-C4 169°; C8-C9-C10-O11 -149°; C9-C10-O12-C13 -178°; C10-O12-C13-C14 46°; N15-N16-C17-N18 -79° | 14.78
- 4: C1-N2-C3-C4 169°; C8-C9-C10-O11 28°; C9-C10-O12-C13 -178°; C10-O12-C13-C14 -3°; N15-N16-C17-N18 -93° | 15.02
- 5: C1-N2-C3-C4 76°; C8-C9-C10-O11 -149°; C9-C10-O12-C13 179°; C10-O12-C13-C14 30°; N15-N16-C17-N18 -119° | 16.54

### CN[C@H]1CCS[C@H](B(O)O)[C@](NO)(C(C)=O)[C@@H]1Cl

- 1: C1-N2-C3-C4 55°; S6-C7-B8-O9 -178°; C7-B8-O9-H29 -177°; C7-B8-O10-H30 -6°; C7-C11-N12-O13 171°; hydrogen bond N12-H···O9 2.16 Å | 0.00
- 2: C1-N2-C3-C4 139°; S6-C7-B8-O9 -69°; C7-B8-O9-H29 -7°; C7-B8-O10-H30 -174°; C7-C11-N12-O13 -57°; hydrogen bond O9-H···O16 1.87 Å | 2.52
- 3: C1-N2-C3-C4 -66°; S6-C7-B8-O9 -88°; C7-B8-O9-H29 -10°; C7-B8-O10-H30 -176°; C7-C11-N12-O13 66°; hydrogen bond O9-H···O16 1.81 Å | 7.60
- 4: C1-N2-C3-C4 -66°; S6-C7-B8-O9 -61°; C7-B8-O9-H29 175°; C7-B8-O10-H30 -170°; C7-C11-N12-O13 -57° | 32.91
- 5: C1-N2-C3-C4 -67°; S6-C7-B8-O9 -30°; C7-B8-O9-H29 -176°; C7-B8-O10-H30 178°; C7-C11-N12-O13 52° | 38.40

### CN[C@H]1CCS[C@H](B(O)O)[C@@](NO)(C(C)=O)[C@@H]1Cl

- 1: C1-N2-C3-C4 71°; S6-C7-B8-O9 95°; C7-B8-O9-H29 -177°; C7-B8-O10-H30 2°; C7-C11-N12-O13 59°; hydrogen bond O10-H···O13 1.81 Å | 0.00
- 2: C1-N2-C3-C4 81°; S6-C7-B8-O9 86°; C7-B8-O9-H29 3°; C7-B8-O10-H30 178°; C7-C11-N12-O13 167° | 4.18
- 3: C1-N2-C3-C4 111°; S6-C7-B8-O9 159°; C7-B8-O9-H29 -176°; C7-B8-O10-H30 5°; C7-C11-N12-O13 58° | 9.77
- 4: C1-N2-C3-C4 -58°; S6-C7-B8-O9 -85°; C7-B8-O9-H29 -2°; C7-B8-O10-H30 -4°; C7-C11-N12-O13 -87° | 15.35
- 5: C1-N2-C3-C4 68°; S6-C7-B8-O9 1°; C7-B8-O9-H29 7°; C7-B8-O10-H30 -2°; C7-C11-N12-O13 46°; hydrogen bond O10-H···O16 1.99 Å | 20.32